Relaxed molecules: calculated positions (Å); atoms in the order of the SMILES, hydrogens last

14
C6H6BrF
F -0.99 1.05 2.21
C -0.90 0.86 0.83
C -1.20 -0.56 0.52
C -0.41 -1.33 -0.23
C 0.87 -0.83 -0.80
Br 0.72 -0.87 -2.78
C 1.25 0.54 -0.38
C 0.45 1.30 0.38
H -1.66 1.51 0.39
H -2.12 -0.96 0.93
H -0.67 -2.36 -0.44
H 1.68 -1.54 -0.62
H 2.21 0.90 -0.70
H 0.76 2.29 0.68

Bonds of each atom but hydrogen, with their lengths:
F1: C2 1.40
C2: F1 1.40, C3 1.48, C8 1.49, H9 1.09
C3: C2 1.48, C4 1.33, H10 1.08
C4: C3 1.33, C5 1.49, H11 1.08
C5: C4 1.49, Br6 1.99, C7 1.48, H12 1.09
Br6: C5 1.99
C7: C5 1.48, C8 1.34, H13 1.07
C8: C2 1.49, C7 1.34, H14 1.08

Double bonds: C3=C4, C7=C8

C5 [C@@H]: H12, Br6, C7 clockwise seen from C4

SMILES: F[C@@H]1C=C[C@@H](Br)C=C1

---

14
C5H6O3
O 0.14 -2.20 -0.27
C 0.50 -1.35 -1.04
O 0.89 -1.59 -2.29
C 0.54 0.06 -0.68
C 0.35 1.32 -0.96
C 0.39 0.96 0.51
C -0.87 0.86 1.33
O -0.84 -0.28 2.17
H 0.80 -2.55 -2.43
H 0.17 2.08 -1.69
H 1.29 1.19 1.08
H -0.99 1.72 1.99
H -1.74 0.82 0.65
H -0.64 -1.04 1.62

Bonds of each atom but hydrogen, with their lengths:
O1: C2 1.20
C2: O1 1.20, O3 1.33, C4 1.46
O3: C2 1.33, H9 0.97
C4: C2 1.46, C5 1.30, C6 1.50
C5: C4 1.30, C6 1.51, H10 1.07
C6: C4 1.50, C5 1.51, C7 1.51, H11 1.09
C7: C6 1.51, O8 1.42, H12 1.09, H13 1.10
O8: C7 1.42, H14 0.96

Double bonds: O1=C2, C4=C5

SMILES: O=C(O)C1=C[C@H]1CO